Conformers, computed (isolated molecules, atoms numbered as in the SMILES, hydrogens last, ±0.4 kJ/mol)

CN1C[C@]2(C(C)(C)C)CCNC[C@H]2C[C@H]1CNc1ccncc1

| conformer | shape | energy above the lowest (kJ/mol) |
| --- | --- | --- |
| 1 | C3-C4-C5-C6 -163°; C14-C15-C16-N17 72°; C15-C16-N17-C18 175°; C16-N17-C18-C19 -167° | 0.0 |
| 2 | C3-C4-C5-C6 -45°; C14-C15-C16-N17 71°; C15-C16-N17-C18 -100°; C16-N17-C18-C19 -25° | 3.9 |

CN1C[C@]2(C(C)(C)C)CCNC[C@@H]2C[C@H]1CNc1ccncc1

| conformer | shape | energy above the lowest (kJ/mol) |
| --- | --- | --- |
| 1 | C3-C4-C5-C6 165°; C14-C15-C16-N17 73°; C15-C16-N17-C18 173°; C16-N17-C18-C19 -166°; C1 on N2 equatorial; C5 on C4 axial; C9 on C4 equatorial; C12 on C13 axial; C16 on C15 equatorial; C3 on C4 axial; C5 on C4 equatorial; C14 on C13 equatorial | 0.0 |
| 2 | C3-C4-C5-C6 165°; C14-C15-C16-N17 67°; C15-C16-N17-C18 -94°; C16-N17-C18-C19 -26° | 13.0 |
| 3 | C3-C4-C5-C6 42°; C14-C15-C16-N17 -59°; C15-C16-N17-C18 -70°; C16-N17-C18-C19 166°; C1 on N2 equatorial; C5 on C4 axial; C9 on C4 equatorial; C12 on C13 axial; C16 on C15 equatorial; C3 on C4 axial; C5 on C4 equatorial; C14 on C13 equatorial | 13.4 |
| 4 | C3-C4-C5-C6 -164°; C14-C15-C16-N17 71°; C15-C16-N17-C18 176°; C16-N17-C18-C19 -166° | 16.1 |

CN1C[C@]2(C(C)(C)C)CCNC[C@@H]2C[C@@H]1CNc1ccncc1

| conformer | shape | energy above the lowest (kJ/mol) |
| --- | --- | --- |
| 1 | C3-C4-C5-C6 -169°; C14-C15-C16-N17 74°; C15-C16-N17-C18 -177°; C16-N17-C18-C19 -164°; hydrogen bond N11-H···N2 2.23 Å | 0.0 |
| 2 | C3-C4-C5-C6 -49°; C14-C15-C16-N17 68°; C15-C16-N17-C18 -105°; C16-N17-C18-C19 159°; hydrogen bond N11-H···N2 2.22 Å | 2.6 |
| 3 | C3-C4-C5-C6 -48°; C14-C15-C16-N17 -63°; C15-C16-N17-C18 -95°; C16-N17-C18-C19 154° | 4.1 |
| 4 | C3-C4-C5-C6 50°; C14-C15-C16-N17 -65°; C15-C16-N17-C18 -144°; C16-N17-C18-C19 15° | 5.6 |

CC(=O)NCC(=O)N(Cc1ccncc1)c1sccc1N

| conformer | shape | energy above the lowest (kJ/mol) |
| --- | --- | --- |
| 1 | C1-C2-N4-C5 168°; C2-N4-C5-C6 -64°; N4-C5-C6-O7 -36°; C5-C6-N8-C9 -177°; C6-N8-C9-C10 -101°; hydrogen bond N21-H···O3 2.08 Å | 0.0 |
| 2 | C1-C2-N4-C5 178°; C2-N4-C5-C6 -173°; N4-C5-C6-O7 -5°; C5-C6-N8-C9 179°; C6-N8-C9-C10 -98° | 2.6 |
| 3 | C1-C2-N4-C5 180°; C2-N4-C5-C6 173°; N4-C5-C6-O7 3°; C5-C6-N8-C9 -179°; C6-N8-C9-C10 96° | 10.0 |
| 4 | C1-C2-N4-C5 167°; C2-N4-C5-C6 -65°; N4-C5-C6-O7 -20°; C5-C6-N8-C9 -170°; C6-N8-C9-C10 95° | 10.7 |
| 5 | C1-C2-N4-C5 -180°; C2-N4-C5-C6 178°; N4-C5-C6-O7 1°; C5-C6-N8-C9 -178°; C6-N8-C9-C10 98° | 10.8 |

C=C[C@H]1C[C@H](OCC)Cc2cnccc21

| conformer | shape | energy above the lowest (kJ/mol) |
| --- | --- | --- |
| 1 | C1-C2-C3-C4 113°; C4-C5-O6-C7 164°; C5-O6-C7-C8 -177° | 0.0 |
| 2 | C1-C2-C3-C4 114°; C4-C5-O6-C7 68°; C5-O6-C7-C8 174° | 0.0 |
| 3 | C1-C2-C3-C4 -117°; C4-C5-O6-C7 83°; C5-O6-C7-C8 -179° | 2.0 |
| 4 | C1-C2-C3-C4 115°; C4-C5-O6-C7 81°; C5-O6-C7-C8 -180° | 3.9 |

C=C[C@H]1C[C@@H](OCC)Cc2cnccc21

| conformer | shape | energy above the lowest (kJ/mol) |
| --- | --- | --- |
| 1 | C1-C2-C3-C4 116°; C4-C5-O6-C7 -75°; C5-O6-C7-C8 -173° | 0.0 |
| 2 | C1-C2-C3-C4 116°; C4-C5-O6-C7 -164°; C5-O6-C7-C8 178° | 3.6 |
| 3 | C1-C2-C3-C4 115°; C4-C5-O6-C7 -87°; C5-O6-C7-C8 -85° | 4.3 |
| 4 | C1-C2-C3-C4 -103°; C4-C5-O6-C7 -80°; C5-O6-C7-C8 -179° | 7.0 |
| 5 | C1-C2-C3-C4 114°; C4-C5-O6-C7 52°; C5-O6-C7-C8 174° | 9.3 |